Conformers of CO[P@@](C)(=O)OCN(C)C, computed (gas phase, atoms numbered as in the SMILES, hydrogens last, machine-learned potential, ±0.4 kJ/mol):

conformer: shape, energy above the lowest (kJ/mol)
1: C1-O2-P3-C4 -175°; O2-P3-O6-C7 -151°; P3-O6-C7-N8 114°; O6-C7-N8-C9 -69°, 0.0
2: C1-O2-P3-C4 -91°; O2-P3-O6-C7 -108°; P3-O6-C7-N8 96°; O6-C7-N8-C9 -72°, 1.7
3: C1-O2-P3-C4 -94°; O2-P3-O6-C7 -76°; P3-O6-C7-N8 -171°; O6-C7-N8-C9 -64°, 3.8
4: C1-O2-P3-C4 -95°; O2-P3-O6-C7 -71°; P3-O6-C7-N8 140°; O6-C7-N8-C9 63°, 4.5
5: C1-O2-P3-C4 58°; O2-P3-O6-C7 -83°; P3-O6-C7-N8 -177°; O6-C7-N8-C9 -65°, 11.5